# Bond dissociation enthalpy by substituent, computed (gas phase, 298.15 K, from a machine-learned potential, ±0.5 kcal/mol)

| substituent | molecule | product | bond dissociation enthalpy (kcal/mol) |
| --- | --- | --- | --- |
| propargyl | C#CCCC(F)CCl | C#CC[CH]C(F)CCl + [H] | 101.6 |
| hydroxymethyl | OCCC(F)CCl | OC[CH]C(F)CCl + [H] | 100.9 |
| dimethylphosphino | CP(C)CC(F)CCl | CP(C)[CH]C(F)CCl + [H] | 96.3 |
| acetyl | CC(=O)CC(F)CCl | CC(=O)[CH]C(F)CCl + [H] | 94.5 |
| H | CC(F)CCl | [CH2]C(F)CCl + [H] | 103.7 |
| fluoromethyl | FCCC(F)CCl | FC[CH]C(F)CCl + [H] | 102.3 |

| substituent | molecule | product | bond dissociation enthalpy (kcal/mol) |
| --- | --- | --- | --- |
| amino | CC(C)(C)CCCCCN | [CH2]CC(C)(C)C + [CH2]CCN | 87.9 |
| acetyl | CC(=O)CCCCCC(C)(C)C | [CH2]CCC(C)=O + [CH2]CC(C)(C)C | 88.4 |
| H | CCCCCC(C)(C)C | [CH2]CC + [CH2]CC(C)(C)C | 88.2 |
| hydroxymethyl | CC(C)(C)CCCCCCO | [CH2]CC(C)(C)C + [CH2]CCCO | 88.3 |
| ethyl | CCCCCCCC(C)(C)C | [CH2]CCCC + [CH2]CC(C)(C)C | 87.6 |
| cyano | CC(C)(C)CCCCCC#N | [CH2]CC(C)(C)C + [CH2]CCC#N | 88.8 |
| methoxy | COCCCCCC(C)(C)C | [CH2]CCOC + [CH2]CC(C)(C)C | 88.4 |
| phenyl | CC(C)(C)CCCCCc1ccccc1 | [CH2]CC(C)(C)C + [CH2]CCc1ccccc1 | 88.3 |
| methylthio | CSCCCCCC(C)(C)C | [CH2]CCSC + [CH2]CC(C)(C)C | 88.2 |
| methyl | CCCCCCC(C)(C)C | [CH2]CCC + [CH2]CC(C)(C)C | 88.1 |
| trifluoromethyl | CC(C)(C)CCCCCC(F)(F)F | [CH2]CC(C)(C)C + [CH2]CCC(F)(F)F | 88.7 |
| acetamido | CC(=O)NCCCCCC(C)(C)C | [CH2]CCNC(C)=O + [CH2]CC(C)(C)C | 88.8 |
| formyl | CC(C)(C)CCCCCC=O | [CH2]CC(C)(C)C + [CH2]CCC=O | 88.4 |
| carboxy | CC(C)(C)CCCCCC(=O)O | [CH2]CC(C)(C)C + [CH2]CCC(=O)O | 88.5 |
| acetoxy | CC(=O)OCCCCCC(C)(C)C | [CH2]CCOC(C)=O + [CH2]CC(C)(C)C | 88.6 |
| benzyl | CC(C)(C)CCCCCCc1ccccc1 | [CH2]CC(C)(C)C + [CH2]CCCc1ccccc1 | 88.1 |
| dimethylamino | CN(C)CCCCCC(C)(C)C | [CH2]CCN(C)C + [CH2]CC(C)(C)C | 88.1 |
| mercapto | CC(C)(C)CCCCCS | [CH2]CC(C)(C)C + [CH2]CCS | 88.2 |
| nitro | CC(C)(C)CCCCC[N+](=O)[O-] | [CH2]CC(C)(C)C + [CH2]CC[N+](=O)[O-] | 89.0 |
| tert-butyl | CC(C)(C)CCCCCC(C)(C)C | [CH2]CC(C)(C)C + [CH2]CCC(C)(C)C | 88.3 |

| substituent | molecule | product | bond dissociation enthalpy (kcal/mol) |
| --- | --- | --- | --- |
| formyl | O=CCPO | [CH2]C=O + O[PH] | 65.9 |
| isopropenyl | C=C(C)CPO | [CH2]C(=C)C + O[PH] | 60.6 |
| carbamoyl | NC(=O)CPO | [CH2]C(N)=O + O[PH] | 72.3 |
| H | CPO | [CH3] + O[PH] | 71.9 |
| cyanomethyl | N#CCCPO | [CH2]CC#N + O[PH] | 71.8 |
| amino | NCPO | [CH2]N + O[PH] | 65.2 |